## Reaction energies, computed (gas phase, 298.15 K, ±0.6 to 1.2 kcal/mol)

reaction: reaction enthalpy (kcal/mol)
- NC1CCC1S(=O)(=O)NC1CCCCC1 + ClCl (chlorine) -> NC1C(Cl)CC1S(=O)(=O)NC1CCCCC1 + Cl (hydrogen chloride): -30.6
- NC1CCC1S(=O)(=O)NC1CCCCC1 + ClCl (chlorine) -> NC1CCC1S(=O)(=O)NC1CCC(Cl)CC1 + Cl (hydrogen chloride): -30.6
- NC1CCC2CCCCSC2S1 + OO (hydrogen peroxide) -> NC1CCC2CCCCS(=O)C2S1 + O (water): -50.9
- NC1CCC2CCCCSC2S1 + OO (hydrogen peroxide) -> NC1CCC2CCCCSC2S1=O + O (water): -52.6
- NC1CCCC(Nc2ccccc2NC(=O)Nc2ccccc2)S1 + O (water) -> NC1CCCC(Nc2ccccc2NC(=O)O)S1 + Nc1ccccc1 (aniline): 4.3
- NC1CCCC(Nc2ccccc2NC(=O)Nc2ccccc2)S1 + ClCl (chlorine) -> NC1(Cl)CCCC(Nc2ccccc2NC(=O)Nc2ccccc2)S1 + Cl (hydrogen chloride): -31.2
- NC1CCCC(S(N)(=O)=O)C1 + ClCl (chlorine) -> NC1CCCC(Cl)(S(N)(=O)=O)C1 + Cl (hydrogen chloride): -27.8
- NC1CCCC(S(N)(=O)=O)C1 + ClCl (chlorine) -> NC1(Cl)CCCC(S(N)(=O)=O)C1 + Cl (hydrogen chloride): -37.3
- NC1CCCC1C(F)F + ClCl (chlorine) -> NC1CC(Cl)CC1C(F)F + Cl (hydrogen chloride): -30.9
- NC1CCCC1C(F)F + C (methane) -> CC1CCCC1N + FCF: 10.0
- NC1CCCC2CCC12 + [H][H] (hydrogen) -> CCC1CCCCC1N: -34.6
- NC1CCCC2CCC12 + [H][H] (hydrogen) -> CC1CCCC(N)C1C: -36.6
- NC1CCCCC(Br)C1 + Cl (hydrogen chloride) -> NC1CCCCC(Cl)C1 + Br (hydrogen bromide): 1.9
- NC1CCCCC(Br)C1 -> NC1C=CCCCC1 + Br (hydrogen bromide): 16.8
- NC1CCCCCC1 + ClCl (chlorine) -> NC1CCCCCC1Cl + Cl (hydrogen chloride): -32.1
- NC1CCCCCC1 + ClCl (chlorine) -> NC1CCCCC(Cl)C1 + Cl (hydrogen chloride): -32.1
- NC1CCCCCS1 + ClCl (chlorine) -> NC1CCCC(Cl)CS1 + Cl (hydrogen chloride): -32.5
- NC1CCCCCS1 + ClCl (chlorine) -> NC1(Cl)CCCCCS1 + Cl (hydrogen chloride): -33.4